**Conformers (calculated, isolated molecules, atoms numbered as in the SMILES, hydrogens last, ±0.004 eV)**

**C1C[C@@H]2CCSC[C@@H]2CN1**

conformer  shape                                                                     ΔE (eV)
1          C4 on C3 equatorial; C7 on C8 axial; C2 on C3 axial; C9 on C8 equatorial  0.000
2          C4 on C3 axial; C7 on C8 equatorial; C2 on C3 equatorial; C9 on C8 axial  0.050
3          differs in other angles                                                   0.289

**C1C[C@@H]2CCSC[C@H]2CN1**

conformer  shape                                                                               ΔE (eV)
1          C4 on C3 equatorial; C7 on C8 equatorial; C2 on C3 equatorial; C9 on C8 equatorial  0.000
2          differs in other angles                                                             0.232
3          differs in other angles                                                             0.259
4          differs in other angles                                                             0.288

**CN(/C=C/CC(=O)O)Cc1ccc(C#N)cc1**

conformer  shape                                                                                       ΔE (eV)
1          C1-N2-C3-C4 5°; C3-C4-C5-C6 98°; C4-C5-C6-O7 -20°; C5-C6-O8-H25 177°; C1-N2-C9-C10 60°      0.000
2          C1-N2-C3-C4 5°; C3-C4-C5-C6 93°; C4-C5-C6-O7 -69°; C5-C6-O8-H25 -178°; C1-N2-C9-C10 60°     0.007
3          C1-N2-C3-C4 145°; C3-C4-C5-C6 128°; C4-C5-C6-O7 11°; C5-C6-O8-H25 -178°; C1-N2-C9-C10 150°  0.039
4          C1-N2-C3-C4 161°; C3-C4-C5-C6 119°; C4-C5-C6-O7 4°; C5-C6-O8-H25 -179°; C1-N2-C9-C10 -61°   0.047

**CN(/C=C\CC(=O)O)Cc1ccc(C#N)cc1**

conformer  shape                                                                                        ΔE (eV)
1          C1-N2-C3-C4 -3°; C3-C4-C5-C6 -87°; C4-C5-C6-O7 83°; C5-C6-O8-H25 177°; C1-N2-C9-C10 70°      0.000
2          C1-N2-C3-C4 162°; C3-C4-C5-C6 105°; C4-C5-C6-O7 -23°; C5-C6-O8-H25 177°; C1-N2-C9-C10 -84°   0.010
3          C1-N2-C3-C4 159°; C3-C4-C5-C6 105°; C4-C5-C6-O7 -26°; C5-C6-O8-H25 177°; C1-N2-C9-C10 -77°   0.013
4          C1-N2-C3-C4 134°; C3-C4-C5-C6 -65°; C4-C5-C6-O7 -123°; C5-C6-O8-H25 -5°; C1-N2-C9-C10 -167°  0.019
5          C1-N2-C3-C4 152°; C3-C4-C5-C6 110°; C4-C5-C6-O7 11°; C5-C6-O8-H25 -179°; C1-N2-C9-C10 143°   0.043

**O=C(O)CC(=O)Nc1cccc(C(=O)O)c1**

conformer  shape                                                                                                                    ΔE (eV)
1          O1-C2-O3-H17 0°; O1-C2-C4-C5 1°; C2-C4-C5-O6 179°; C4-C5-N7-C8 180°; C5-N7-C8-C9 1°; hydrogen bond N7-H···O1 1.88 Å      0.000
2          O1-C2-O3-H17 0°; O1-C2-C4-C5 2°; C2-C4-C5-O6 178°; C4-C5-N7-C8 -179°; C5-N7-C8-C9 1°; hydrogen bond N7-H···O1 1.88 Å     0.007
3          O1-C2-O3-H17 0°; O1-C2-C4-C5 -2°; C2-C4-C5-O6 -179°; C4-C5-N7-C8 180°; C5-N7-C8-C9 179°; hydrogen bond N7-H···O1 1.88 Å  0.024
4          O1-C2-O3-H17 0°; O1-C2-C4-C5 -1°; C2-C4-C5-O6 -179°; C4-C5-N7-C8 180°; C5-N7-C8-C9 179°; hydrogen bond N7-H···O1 1.88 Å  0.044
5          O1-C2-O3-H17 180°; O1-C2-C4-C5 179°; C2-C4-C5-O6 2°; C4-C5-N7-C8 -180°; C5-N7-C8-C9 1°; hydrogen bond O3-H···O6 1.69 Å   0.089